# Calculated tautomeric equilibria (gas phase, 298.15 K, ±0.018 eV)

tautomer A	tautomer B	ΔH (A to B) (eV)	ΔG (A to B) (eV)
O=C(O)CC(=O)[N+](=O)[O-]	O=C(O)C=C(O)[N+](=O)[O-]	0.089	0.140
O=C(O)CC(=O)[N+](=O)[O-]	O=C(C=C(O)O)[N+](=O)[O-]	0.211	0.260
CC(C=O)N(C)C	CC(=CO)N(C)C	0.141	0.151
COC1CC(C(N)=O)C1	COC1CC(=C(N)O)C1	1.086	1.085
COC1CC(C(N)=O)C1	COC1CC(C(=N)O)C1	0.484	0.510
CC(C)c1cc(N)on1	CC(C)c1cc(=N)o[nH]1	0.802	0.817
CC(C)c1cc(N)on1	CC(C)C1=NOC(=N)C1	0.357	0.357
O=C1CCC(S)CC1	OC1=CCC(S)CC1	0.391	0.396
CN(C)c1ccc(O)o1	CN(C)C1=CCC(=O)O1	-0.665	-0.650
NCC=CC(=O)CCO	NCC=CC(O)=CCO	0.402	0.400
O=C(O)COC(=O)CS	O=C(CS)OC=C(O)O	1.096	1.114
O=C(O)COC(=O)CS	OC(O)=COC(O)C=S	2.168	2.204
O=C(O)COC(=O)CS	OC(O)=COC(O)=CS	2.020	2.039
O=C(O)COC(=O)CS	O=C(O)COC(O)C=S	1.222	1.256